**Enthalpies of homolysis (computed, gas phase, 298.15 K, ±0.4 kcal/mol)**

CC(=O)C(C)C=O:

bond	radicals formed	enthalpy of homolysis (kcal/mol)
C-C	[CH3] + CC([C]=O)C=O	84.8
C-C	C[C]=O + C[CH]C=O	71.4
C-C	CC(=O)[CH]C=O + [CH3]	79.4
C-C	C[CH]C(C)=O + [CH]=O	72.8
C-H	[CH2]C(=O)C(C)C=O + [H]	96.2
C-H	C[C](C=O)C(C)=O + [H]	85.3
C-H	[CH2]C(C=O)C(C)=O + [H]	102.5
C-H	CC(=O)C(C)[C]=O + [H]	89.1

CC(=O)C(C=O)CO:

bond	radicals formed	enthalpy of homolysis (kcal/mol)
C-C	[CH3] + O=[C]C(C=O)CO	86.0
C-C	C[C]=O + O=C[CH]CO	74.2
C-C	CC(=O)[CH]CO + [CH]=O	75.1
C-C	CC(=O)[CH]C=O + [CH2]O	77.9
C-O	[CH2]C(C=O)C(C)=O + [OH]	96.8
C-H	[CH2]C(=O)C(C=O)CO + [H]	96.3
C-H	CC(=O)[C](C=O)CO + [H]	89.1
C-H	CC(=O)C([C]=O)CO + [H]	89.5
C-H	CC(=O)C([CH]O)C=O + [H]	94.3
O-H	CC(=O)C(C=O)C[O] + [H]	108.1